Computed bond lengths and angles of 3-carbamoylpyridine, NC(=O)c1cccnc1 (gas phase, atoms numbered as in the SMILES, hydrogens last)

bond: length (Å)
- N1-C2: 1.363
- C2=O3: 1.216
- C2-C4: 1.495
- C4:C5: 1.392
- C5:C6: 1.384
- C6:C7: 1.392
- C7:N8: 1.334
- N8:C9: 1.335
- C9:C4: 1.393

angle: value (degrees)
- N1-C2-O3: 122.3
- N1-C2-C4: 116.2
- O3-C2-C4: 121.4
- C2-C4-C5: 118.2
- C2-C4-C9: 123.6
- C5-C4-C9: 118.2
- C4-C5-C6: 118.6
- C5-C6-C7: 118.6
- C6-C7-N8: 123.7
- C7-N8-C9: 117.0
- N8-C9-C4: 123.9